Electron affinities of radicals, calculated (isolated molecules, 298.15 K, ±0.5 kcal/mol):

radical	anion	electron affinity (kcal/mol)
Cc1ccnc(C[NH])c1	Cc1ccnc(C[NH-])c1	22.8
Cc1ccnc(C[O])c1	Cc1ccnc(C[O-])c1	49.2